Computed reaction thermochemistry (gas phase, 298.15 K, ±0.02 to 0.05 eV)

reaction	ΔH (eV)	ΔG (eV)
NNc1ncc2ncncc2n1 + nitric acid (O[N+](=O)[O-]) = NNc1ncc2ncnc([N+](=O)[O-])c2n1 + water (O)	-1.031	-1.000
NNc1ncc2ncncc2n1 + chlorine (ClCl) = NNc1ncc2ncnc(Cl)c2n1 + hydrogen chloride (Cl)	-1.307	-1.304
NNc1ncc2ncncc2n1 + nitric acid (O[N+](=O)[O-]) = NNc1ncc2nc([N+](=O)[O-])ncc2n1 + water (O)	-1.061	-1.029
NNc1ncc2ncncc2n1 + chlorine (ClCl) = NNc1ncc2nc(Cl)ncc2n1 + hydrogen chloride (Cl)	-1.263	-1.246
NNc1ncccn1 + chlorine (ClCl) = NNc1nccc(Cl)n1 + hydrogen chloride (Cl)	-1.358	-1.342
NNc1ncccn1 + nitric acid (O[N+](=O)[O-]) = NNc1ncc([N+](=O)[O-])cn1 + water (O)	-1.242	-1.213
NNc1ncccn1 + chlorine (ClCl) = NNc1ncc(Cl)cn1 + hydrogen chloride (Cl)	-1.173	-1.156
NNc1ncccn1 + nitric acid (O[N+](=O)[O-]) = NNc1nccc([N+](=O)[O-])n1 + water (O)	-1.210	-1.179
NNc1ncn(C(=O)Nc2ccccc2)n1 + nitric acid (O[N+](=O)[O-]) = NNc1nc([N+](=O)[O-])n(C(=O)Nc2ccccc2)n1 + water (O)	-0.595	-0.547
NNc1ncn(C(=O)Nc2ccccc2)n1 + chlorine (ClCl) = NNc1ncn(C(=O)Nc2cccc(Cl)c2)n1 + hydrogen chloride (Cl)	-1.259	-1.230
NNc1ncn(C(=O)Nc2ccccc2)n1 + nitric acid (O[N+](=O)[O-]) = NNc1ncn(C(=O)Nc2cccc([N+](=O)[O-])c2)n1 + water (O)	-1.298	-1.226
NNc1ncn(C(=O)Nc2ccccc2)n1 + water (O) = NNc1ncn(C(=O)O)n1 + aniline (Nc1ccccc1)	0.300	0.226
NNc1ncoc1C(=O)CN1COCc2ccncc21 + methane (C) = CCN1COCc2ccncc21 + NNc1ncoc1C=O	0.382	0.221
NNc1ncoc1C(=O)CN1COCc2ccncc21 + nitric acid (O[N+](=O)[O-]) = NNc1nc([N+](=O)[O-])oc1C(=O)CN1COCc2ccncc21 + water (O)	-0.784	-0.738
NNc1ncoc1C(=O)CN1COCc2ccncc21 + water (O) = NNc1ncoc1C(O)(O)CN1COCc2ccncc21	-0.073	0.466
NNc1ncoc1C(=O)CN1COCc2ccncc21 + chlorine (ClCl) = NNc1ncoc1C(=O)CN1COC(Cl)c2ccncc21 + hydrogen chloride (Cl)	-1.429	-1.413
NNc1ncon1 + chlorine (ClCl) = NNc1noc(Cl)n1 + hydrogen chloride (Cl)	-1.109	-1.088
NNc1ncon1 + nitric acid (O[N+](=O)[O-]) = NNc1noc([N+](=O)[O-])n1 + water (O)	-0.683	-0.638